Computed enthalpies of homolysis (isolated molecules, 298.15 K, some bonds left out, ±2 kJ/mol)

**CC(C)c1cc(C(C)(C)C)on1**

{"bond": "C-H", "radicals_formed": "CC(C)c1[c]c(C(C)(C)C)on1 + hydrogen atom ([H])", "enthalpy_of_homolysis_kj_per_mol": 503.8}
{"bond": "C-C", "radicals_formed": "CC(C)c1c[c]on1 + tert-butyl radical (C[C](C)C)", "enthalpy_of_homolysis_kj_per_mol": 454.5}
{"bond": "C-C", "radicals_formed": "isopropyl radical (C[CH]C) + CC(C)(C)c1c[c]no1", "enthalpy_of_homolysis_kj_per_mol": 448.4}
{"bond": "C-H", "radicals_formed": "[CH2]C(C)(C)c1cc(C(C)C)no1 + hydrogen atom ([H])", "enthalpy_of_homolysis_kj_per_mol": 431.1}
{"bond": "C-H", "radicals_formed": "[CH2]C(C)c1cc(C(C)(C)C)on1 + hydrogen atom ([H])", "enthalpy_of_homolysis_kj_per_mol": 427.1}
{"bond": "C-H", "radicals_formed": "C[C](C)c1cc(C(C)(C)C)on1 + hydrogen atom ([H])", "enthalpy_of_homolysis_kj_per_mol": 367.4}
{"bond": "C-C", "radicals_formed": "methyl radical ([CH3]) + C[CH]c1cc(C(C)(C)C)on1", "enthalpy_of_homolysis_kj_per_mol": 334.2}
{"bond": "C-C", "radicals_formed": "C[C](C)c1cc(C(C)C)no1 + methyl radical ([CH3])", "enthalpy_of_homolysis_kj_per_mol": 315.0}

**CC(C)c1cc(C(C)C)on1**

{"bond": "C-H", "radicals_formed": "CC(C)c1[c]c(C(C)C)on1 + hydrogen atom ([H])", "enthalpy_of_homolysis_kj_per_mol": 504.6}
{"bond": "C-C", "radicals_formed": "CC(C)c1c[c]on1 + isopropyl radical (C[CH]C)", "enthalpy_of_homolysis_kj_per_mol": 457.5}
{"bond": "C-C", "radicals_formed": "isopropyl radical (C[CH]C) + CC(C)c1c[c]no1", "enthalpy_of_homolysis_kj_per_mol": 448.3}
{"bond": "C-H", "radicals_formed": "[CH2]C(C)c1cc(C(C)C)no1 + hydrogen atom ([H])", "enthalpy_of_homolysis_kj_per_mol": 428.8}
{"bond": "C-H", "radicals_formed": "[CH2]C(C)c1cc(C(C)C)on1 + hydrogen atom ([H])", "enthalpy_of_homolysis_kj_per_mol": 427.3}
{"bond": "C-H", "radicals_formed": "C[C](C)c1cc(C(C)C)on1 + hydrogen atom ([H])", "enthalpy_of_homolysis_kj_per_mol": 366.0}
{"bond": "C-H", "radicals_formed": "C[C](C)c1cc(C(C)C)no1 + hydrogen atom ([H])", "enthalpy_of_homolysis_kj_per_mol": 353.7}
{"bond": "C-C", "radicals_formed": "methyl radical ([CH3]) + C[CH]c1cc(C(C)C)on1", "enthalpy_of_homolysis_kj_per_mol": 330.9}
{"bond": "C-C", "radicals_formed": "C[CH]c1cc(C(C)C)no1 + methyl radical ([CH3])", "enthalpy_of_homolysis_kj_per_mol": 318.7}

**CC(C)c1cc(C2CC2)on1**

{"bond": "C-H", "radicals_formed": "CC(C)c1[c]c(C2CC2)on1 + hydrogen atom ([H])", "enthalpy_of_homolysis_kj_per_mol": 503.8}
{"bond": "C-C", "radicals_formed": "CC(C)c1c[c]on1 + [CH]1CC1", "enthalpy_of_homolysis_kj_per_mol": 502.5}
{"bond": "C-H", "radicals_formed": "CC(C)c1cc(C2[CH]C2)on1 + hydrogen atom ([H])", "enthalpy_of_homolysis_kj_per_mol": 454.8}
{"bond": "C-C", "radicals_formed": "isopropyl radical (C[CH]C) + [c]1cc(C2CC2)on1", "enthalpy_of_homolysis_kj_per_mol": 444.2}
{"bond": "C-H", "radicals_formed": "[CH2]C(C)c1cc(C2CC2)on1 + hydrogen atom ([H])", "enthalpy_of_homolysis_kj_per_mol": 427.1}
{"bond": "C-H", "radicals_formed": "CC(C)c1cc([C]2CC2)on1 + hydrogen atom ([H])", "enthalpy_of_homolysis_kj_per_mol": 411.4}
{"bond": "C-H", "radicals_formed": "C[C](C)c1cc(C2CC2)on1 + hydrogen atom ([H])", "enthalpy_of_homolysis_kj_per_mol": 367.6}
{"bond": "C-C", "radicals_formed": "methyl radical ([CH3]) + C[CH]c1cc(C2CC2)on1", "enthalpy_of_homolysis_kj_per_mol": 330.5}

**CC(C)c1cc(CN)on1**

{"bond": "C-H", "radicals_formed": "CC(C)c1[c]c(CN)on1 + hydrogen atom ([H])", "enthalpy_of_homolysis_kj_per_mol": 504.8}
{"bond": "C-C", "radicals_formed": "isopropyl radical (C[CH]C) + NCc1c[c]no1", "enthalpy_of_homolysis_kj_per_mol": 448.9}
{"bond": "C-C", "radicals_formed": "CC(C)c1c[c]on1 + [CH2]N", "enthalpy_of_homolysis_kj_per_mol": 431.9}
{"bond": "C-H", "radicals_formed": "[CH2]C(C)c1cc(CN)on1 + hydrogen atom ([H])", "enthalpy_of_homolysis_kj_per_mol": 427.2}
{"bond": "N-H", "radicals_formed": "CC(C)c1cc(C[NH])on1 + hydrogen atom ([H])", "enthalpy_of_homolysis_kj_per_mol": 421.1}
{"bond": "C-H", "radicals_formed": "C[C](C)c1cc(CN)on1 + hydrogen atom ([H])", "enthalpy_of_homolysis_kj_per_mol": 367.2}
{"bond": "C-H", "radicals_formed": "CC(C)c1cc([CH]N)on1 + hydrogen atom ([H])", "enthalpy_of_homolysis_kj_per_mol": 339.8}
{"bond": "C-C", "radicals_formed": "methyl radical ([CH3]) + C[CH]c1cc(CN)on1", "enthalpy_of_homolysis_kj_per_mol": 334.2}
{"bond": "C-N", "radicals_formed": "[CH2]c1cc(C(C)C)no1 + amino radical ([NH2])", "enthalpy_of_homolysis_kj_per_mol": 305.2}

**CC(C)c1cc(Cc2ccccc2)on1**

{"bond": "C-H", "radicals_formed": "CC(C)c1[c]c(Cc2ccccc2)on1 + hydrogen atom ([H])", "enthalpy_of_homolysis_kj_per_mol": 506.3}
{"bond": "C-H", "radicals_formed": "CC(C)c1cc(Cc2[c]cccc2)on1 + hydrogen atom ([H])", "enthalpy_of_homolysis_kj_per_mol": 472.4}
{"bond": "C-H", "radicals_formed": "CC(C)c1cc(Cc2cc[c]cc2)on1 + hydrogen atom ([H])", "enthalpy_of_homolysis_kj_per_mol": 472.3}
{"bond": "C-H", "radicals_formed": "CC(C)c1cc(Cc2c[c]ccc2)on1 + hydrogen atom ([H])", "enthalpy_of_homolysis_kj_per_mol": 471.4}
{"bond": "C-C", "radicals_formed": "isopropyl radical (C[CH]C) + [c]1cc(Cc2ccccc2)on1", "enthalpy_of_homolysis_kj_per_mol": 448.7}
{"bond": "C-H", "radicals_formed": "[CH2]C(C)c1cc(Cc2ccccc2)on1 + hydrogen atom ([H])", "enthalpy_of_homolysis_kj_per_mol": 427.0}
{"bond": "C-C", "radicals_formed": "CC(C)c1c[c]on1 + benzyl radical ([CH2]c1ccccc1)", "enthalpy_of_homolysis_kj_per_mol": 414.4}
{"bond": "C-C", "radicals_formed": "[CH2]c1cc(C(C)C)no1 + phenyl radical ([c]1ccccc1)", "enthalpy_of_homolysis_kj_per_mol": 379.4}
{"bond": "C-H", "radicals_formed": "C[C](C)c1cc(Cc2ccccc2)on1 + hydrogen atom ([H])", "enthalpy_of_homolysis_kj_per_mol": 367.2}
{"bond": "C-H", "radicals_formed": "CC(C)c1cc([CH]c2ccccc2)on1 + hydrogen atom ([H])", "enthalpy_of_homolysis_kj_per_mol": 342.9}

**CC(C)c1cc(F)on1**

{"bond": "C-F", "radicals_formed": "CC(C)c1c[c]on1 + fluorine atom ([F])", "enthalpy_of_homolysis_kj_per_mol": 540.0}
{"bond": "C-H", "radicals_formed": "CC(C)c1[c]c(F)on1 + hydrogen atom ([H])", "enthalpy_of_homolysis_kj_per_mol": 512.1}
{"bond": "C-C", "radicals_formed": "isopropyl radical (C[CH]C) + Fc1c[c]no1", "enthalpy_of_homolysis_kj_per_mol": 451.4}
{"bond": "C-H", "radicals_formed": "[CH2]C(C)c1cc(F)on1 + hydrogen atom ([H])", "enthalpy_of_homolysis_kj_per_mol": 427.6}
{"bond": "C-H", "radicals_formed": "C[C](C)c1cc(F)on1 + hydrogen atom ([H])", "enthalpy_of_homolysis_kj_per_mol": 367.6}
{"bond": "C-C", "radicals_formed": "methyl radical ([CH3]) + C[CH]c1cc(F)on1", "enthalpy_of_homolysis_kj_per_mol": 335.0}

**CC(C)c1cc(O)no1**

{"bond": "C-H", "radicals_formed": "CC(C)c1[c]c(O)no1 + hydrogen atom ([H])", "enthalpy_of_homolysis_kj_per_mol": 511.2}
{"bond": "C-O", "radicals_formed": "CC(C)c1c[c]no1 + hydroxyl radical ([OH])", "enthalpy_of_homolysis_kj_per_mol": 489.7}
{"bond": "C-C", "radicals_formed": "isopropyl radical (C[CH]C) + Oc1c[c]on1", "enthalpy_of_homolysis_kj_per_mol": 460.4}
{"bond": "C-H", "radicals_formed": "[CH2]C(C)c1cc(O)no1 + hydrogen atom ([H])", "enthalpy_of_homolysis_kj_per_mol": 430.4}
{"bond": "O-H", "radicals_formed": "CC(C)c1cc([O])no1 + hydrogen atom ([H])", "enthalpy_of_homolysis_kj_per_mol": 383.8}
{"bond": "C-H", "radicals_formed": "C[C](C)c1cc(O)no1 + hydrogen atom ([H])", "enthalpy_of_homolysis_kj_per_mol": 353.6}
{"bond": "C-C", "radicals_formed": "methyl radical ([CH3]) + C[CH]c1cc(O)no1", "enthalpy_of_homolysis_kj_per_mol": 319.2}

**CC(C)c1ccno1**

{"bond": "C-H", "radicals_formed": "CC(C)c1[c]cno1 + hydrogen atom ([H])", "enthalpy_of_homolysis_kj_per_mol": 507.4}
{"bond": "C-H", "radicals_formed": "CC(C)c1c[c]no1 + hydrogen atom ([H])", "enthalpy_of_homolysis_kj_per_mol": 487.6}
{"bond": "C-C", "radicals_formed": "isopropyl radical (C[CH]C) + [c]1ccno1", "enthalpy_of_homolysis_kj_per_mol": 460.4}
{"bond": "C-H", "radicals_formed": "[CH2]C(C)c1ccno1 + hydrogen atom ([H])", "enthalpy_of_homolysis_kj_per_mol": 430.1}
{"bond": "C-H", "radicals_formed": "C[C](C)c1ccno1 + hydrogen atom ([H])", "enthalpy_of_homolysis_kj_per_mol": 353.3}
{"bond": "C-C", "radicals_formed": "methyl radical ([CH3]) + C[CH]c1ccno1", "enthalpy_of_homolysis_kj_per_mol": 318.3}